**Electron affinities of radicals (computed, isolated molecules, 298.15 K, machine-learned potential, ±0.018 eV)**

radical	anion	electron affinity (eV)
CC#C[CH]C=O	CC#C[CH-]C=O	1.950